Computed bonds broken and formed (gas phase, 298.15 K, bond dissociation enthalpies in kcal/mol, ±0.5 kcal/mol)

C#CC=CC1CC1OC + ammonia, N → COC1CC1N + vinylacetylene, C#CC=C: ΔH 13.3 kcal/mol
  broken: C-C in C#CC=CC1CC1OC 114.7, N-H in ammonia, N 107.2
  formed: C-N in COC1CC1N 95.6, C-H in vinylacetylene, C#CC=C 113.0

C#CCC1CC1C=CC + hydrogen chloride, Cl → CC=CC1CC1CCl + acetylene, C#C: ΔH 9.8 kcal/mol
  broken: C-C in C#CCC1CC1C=CC 121.6, Cl-H in hydrogen chloride, Cl 103.0
  formed: C-Cl in CC=CC1CC1CCl 81.6, C-H in acetylene, C#C 133.2